A relaxed molecule, calculated positions (Å). Atoms in the order of the SMILES, hydrogens last

C=C[SiH2]Cc1ccc(C)cc1:

C1: at (-0.986, -3.538, -1.862)
C2: at (-0.352, -2.629, -1.112)
Si3: at (1.241, -1.835, -1.635)
C4: at (1.015, 0.017, -1.873)
C5: at (0.512, 0.657, -0.610)
C6: at (-0.856, 0.779, -0.364)
C7: at (-1.324, 1.322, 0.827)
C8: at (-0.443, 1.760, 1.815)
C9: at (-0.948, 2.378, 3.087)
C10: at (0.924, 1.633, 1.570)
C11: at (1.394, 1.089, 0.381)
H12: at (-1.921, -3.989, -1.551)
H13: at (-0.587, -3.863, -2.814)
H14: at (-0.805, -2.346, -0.167)
H15: at (2.279, -2.038, -0.601)
H16: at (1.676, -2.471, -2.898)
H17: at (0.312, 0.181, -2.692)
H18: at (1.972, 0.452, -2.170)
H19: at (-1.563, 0.444, -1.113)
H20: at (-2.391, 1.406, 0.991)
H21: at (-1.064, 3.457, 2.977)
H22: at (-0.256, 2.202, 3.909)
H23: at (-1.918, 1.968, 3.365)
H24: at (1.630, 1.962, 2.322)
H25: at (2.461, 0.999, 0.220)

Double bond: C1=C2
Aromatic bonds: C5:C6, C5:C11, C6:C7, C7:C8, C8:C10, C10:C11